Tautomers (computed, gas phase, 298.15 K, ±2 kJ/mol):

| tautomer A | tautomer B | ΔH (A to B) (kJ/mol) | ΔG (A to B) (kJ/mol) |
| --- | --- | --- | --- |
| CC(C)(C)C1=CNC(=Cc2ccccc2)N1 | CC(C)(C)c1c[nH]c(Cc2ccccc2)n1 | -93 | -92 |
| CC(C)(C)c1cnc(Cc2ccccc2)[nH]1 | CC(C)(C)c1c[nH]c(Cc2ccccc2)n1 | -5 | -5 |
| CC(C)(C)c1c[nH]c(=N)[nH]1 | CC(C)(C)c1c[nH]c(N)n1 | -46 | -42 |
| CC(C)(C)c1cnc(N)[nH]1 | CC(C)(C)c1c[nH]c(N)n1 | -6 | -6 |